**Computed conformers (isolated molecules, atoms numbered as in the SMILES, hydrogens last, from a machine-learned potential, ±0.4 kJ/mol)**

**CCc1cccc(S(=O)(=O)NCS(C)(=O)=O)c1**

{"conformer": "1", "shape": "C1-C2-C3-C4 -93°; C6-C7-S8-O9 157°; C7-S8-N11-C12 67°; S8-N11-C12-S13 157°; N11-C12-S13-C14 -65°", "relative_energy_kj_per_mol": 0.0}
{"conformer": "2", "shape": "C1-C2-C3-C4 88°; C6-C7-S8-O9 20°; C7-S8-N11-C12 64°; S8-N11-C12-S13 159°; N11-C12-S13-C14 -66°", "relative_energy_kj_per_mol": 0.1}
{"conformer": "3", "shape": "C1-C2-C3-C4 98°; C6-C7-S8-O9 -23°; C7-S8-N11-C12 67°; S8-N11-C12-S13 153°; N11-C12-S13-C14 -65°", "relative_energy_kj_per_mol": 0.1}
{"conformer": "4", "shape": "C1-C2-C3-C4 -92°; C6-C7-S8-O9 23°; C7-S8-N11-C12 69°; S8-N11-C12-S13 142°; N11-C12-S13-C14 -64°", "relative_energy_kj_per_mol": 0.4}
{"conformer": "5", "shape": "C1-C2-C3-C4 -92°; C6-C7-S8-O9 -160°; C7-S8-N11-C12 103°; S8-N11-C12-S13 104°; N11-C12-S13-C14 -68°", "relative_energy_kj_per_mol": 1.3}

**CCc1cccc(S(=O)(=O)NCSC)c1**

{"conformer": "1", "shape": "C1-C2-C3-C4 97°; C6-C7-S8-O9 161°; C7-S8-N11-C12 -63°; S8-N11-C12-S13 -166°; N11-C12-S13-C14 67°", "relative_energy_kj_per_mol": 0.0}
{"conformer": "2", "shape": "C1-C2-C3-C4 90°; C6-C7-S8-O9 -23°; C7-S8-N11-C12 -63°; S8-N11-C12-S13 -166°; N11-C12-S13-C14 67°", "relative_energy_kj_per_mol": 0.1}
{"conformer": "3", "shape": "C1-C2-C3-C4 -87°; C6-C7-S8-O9 27°; C7-S8-N11-C12 -63°; S8-N11-C12-S13 -166°; N11-C12-S13-C14 67°", "relative_energy_kj_per_mol": 0.1}
{"conformer": "4", "shape": "C1-C2-C3-C4 -84°; C6-C7-S8-O9 -20°; C7-S8-N11-C12 -63°; S8-N11-C12-S13 -163°; N11-C12-S13-C14 66°", "relative_energy_kj_per_mol": 0.4}
{"conformer": "5", "shape": "C1-C2-C3-C4 -89°; C6-C7-S8-O9 -6°; C7-S8-N11-C12 -80°; S8-N11-C12-S13 157°; N11-C12-S13-C14 -65°", "relative_energy_kj_per_mol": 3.3}

**CN(C)CNS(=O)(=O)c1cccc(C(F)(F)F)c1**

{"conformer": "1", "shape": "C1-N2-C4-N5 169°; N2-C4-N5-S6 -65°; C4-N5-S6-O7 -168°; N5-S6-C9-C10 90°; C12-C13-C14-F15 14°", "relative_energy_kj_per_mol": 0.0}
{"conformer": "2", "shape": "C1-N2-C4-N5 62°; N2-C4-N5-S6 122°; C4-N5-S6-O7 19°; N5-S6-C9-C10 -77°; C12-C13-C14-F15 -13°", "relative_energy_kj_per_mol": 3.7}
{"conformer": "3", "shape": "C1-N2-C4-N5 165°; N2-C4-N5-S6 164°; C4-N5-S6-O7 -52°; N5-S6-C9-C10 91°; C12-C13-C14-F15 91°", "relative_energy_kj_per_mol": 5.3}
{"conformer": "4", "shape": "C1-N2-C4-N5 165°; N2-C4-N5-S6 163°; C4-N5-S6-O7 176°; N5-S6-C9-C10 -92°; C12-C13-C14-F15 -43°", "relative_energy_kj_per_mol": 5.8}
{"conformer": "5", "shape": "C1-N2-C4-N5 70°; N2-C4-N5-S6 -165°; C4-N5-S6-O7 -30°; N5-S6-C9-C10 -112°; C12-C13-C14-F15 169°", "relative_energy_kj_per_mol": 7.6}

**CN(C)CNS(=O)(=O)c1cccc(CO)c1**

{"conformer": "1", "shape": "C1-N2-C4-N5 71°; N2-C4-N5-S6 -162°; C4-N5-S6-O7 53°; N5-S6-C9-C10 -89°; C12-C13-C14-O15 -43°", "relative_energy_kj_per_mol": 0.0}
{"conformer": "2", "shape": "C1-N2-C4-N5 63°; N2-C4-N5-S6 121°; C4-N5-S6-O7 -46°; N5-S6-C9-C10 -99°; C12-C13-C14-O15 153°", "relative_energy_kj_per_mol": 0.2}
{"conformer": "3", "shape": "C1-N2-C4-N5 166°; N2-C4-N5-S6 164°; C4-N5-S6-O7 -54°; N5-S6-C9-C10 -95°; C12-C13-C14-O15 -163°", "relative_energy_kj_per_mol": 0.9}
{"conformer": "4", "shape": "C1-N2-C4-N5 -166°; N2-C4-N5-S6 -164°; C4-N5-S6-O7 55°; N5-S6-C9-C10 -85°; C12-C13-C14-O15 16°", "relative_energy_kj_per_mol": 2.1}
{"conformer": "5", "shape": "C1-N2-C4-N5 -69°; N2-C4-N5-S6 158°; C4-N5-S6-O7 164°; N5-S6-C9-C10 -73°; C12-C13-C14-O15 -39°", "relative_energy_kj_per_mol": 2.6}

**CN(C)CNS(=O)(=O)c1cccc(O)c1**

{"conformer": "1", "shape": "C1-N2-C4-N5 63°; N2-C4-N5-S6 -123°; C4-N5-S6-O7 176°; N5-S6-C9-C10 -82°; C12-C13-O14-H28 -178°", "relative_energy_kj_per_mol": 0.0}
{"conformer": "2", "shape": "C1-N2-C4-N5 -63°; N2-C4-N5-S6 123°; C4-N5-S6-O7 -44°; N5-S6-C9-C10 -89°; C12-C13-O14-H28 -178°", "relative_energy_kj_per_mol": 0.2}
{"conformer": "3", "shape": "C1-N2-C4-N5 64°; N2-C4-N5-S6 -123°; C4-N5-S6-O7 -153°; N5-S6-C9-C10 76°; C12-C13-O14-H28 178°", "relative_energy_kj_per_mol": 1.7}
{"conformer": "4", "shape": "C1-N2-C4-N5 64°; N2-C4-N5-S6 -125°; C4-N5-S6-O7 -154°; N5-S6-C9-C10 -101°; C12-C13-O14-H28 -178°", "relative_energy_kj_per_mol": 1.9}
{"conformer": "5", "shape": "C1-N2-C4-N5 -71°; N2-C4-N5-S6 163°; C4-N5-S6-O7 -52°; N5-S6-C9-C10 -90°; C12-C13-O14-H28 -2°", "relative_energy_kj_per_mol": 4.0}

**CN(C)CNS(=O)(=O)c1cccc(S)c1**

{"conformer": "1", "shape": "C1-N2-C4-N5 -166°; N2-C4-N5-S6 -165°; C4-N5-S6-O7 -175°; N5-S6-C9-C10 -86°; C12-C13-S14-H28 -174°", "relative_energy_kj_per_mol": 0.0}
{"conformer": "2", "shape": "C1-N2-C4-N5 -167°; N2-C4-N5-S6 -166°; C4-N5-S6-O7 -176°; N5-S6-C9-C10 -86°; C12-C13-S14-H28 -2°", "relative_energy_kj_per_mol": 0.9}
{"conformer": "3", "shape": "C1-N2-C4-N5 -71°; N2-C4-N5-S6 162°; C4-N5-S6-O7 -53°; N5-S6-C9-C10 -93°; C12-C13-S14-H28 0°", "relative_energy_kj_per_mol": 1.2}
{"conformer": "4", "shape": "C1-N2-C4-N5 -70°; N2-C4-N5-S6 158°; C4-N5-S6-O7 164°; N5-S6-C9-C10 -72°; C12-C13-S14-H28 -177°", "relative_energy_kj_per_mol": 2.7}